**Proton affinities (calculated, gas phase, 298.15 K, from a machine-learned potential, ±0.5 kcal/mol)**

COc1ccc(-c2ncccn2)cc1

ion formed	atom	proton affinity (kcal/mol)
COc1ccc(-c2nccc[nH+]2)cc1	N	224.3
C[OH+]c1ccc(-c2ncccn2)cc1	O	189.8

COC(=O)CC(C)SC

ion formed	atom	proton affinity (kcal/mol)
COC(=[OH+])CC(C)SC	O	211.1
COC(=O)CC(C)[SH+]C	S	210.2